**Proton affinities, computed (gas phase, 298.15 K, machine-learned potential, ±0.5 kcal/mol)**

**O=C(CO)C(O)C(F)(F)F**

ion formed: atom; proton affinity (kcal/mol)
- OCC(=[OH+])C(O)C(F)(F)F: O; 187.1
- O=C(C[OH2+])C(O)C(F)(F)F: O; 182.6
- O=C(CO)C([OH2+])C(F)(F)F: O; 178.2

**O=C(CO)C(O)CF**

- OCC(=[OH+])C(O)CF: O; 193.8
- O=C(C[OH2+])C(O)CF: O; 188.9
- O=C(CO)C([OH2+])CF: O; 188.7

**O=C(CO)C(O)Cc1ccccc1**

- OCC(=[OH+])C(O)Cc1ccccc1: O; 201.6
- O=C(CO)C([OH2+])Cc1ccccc1: O; 199.2
- O=C(C[OH2+])C(O)Cc1ccccc1: O; 196.4

**O=C(CO)C(O)OC(F)(F)F**

- OCC(=[OH+])C(O)OC(F)(F)F: O; 186.1
- O=C(C[OH2+])C(O)OC(F)(F)F: O; 181.7
- O=C(CO)C([OH2+])OC(F)(F)F: O; 178.6

**O=C(CO)C(O)c1ccc(C(F)(F)F)cc1**

- OCC(=[OH+])C(O)c1ccc(C(F)(F)F)cc1: O; 195.4
- O=C(CO)C([OH2+])c1ccc(C(F)(F)F)cc1: O; 190.9

**O=C(CO)C(O)c1cccs1**

- OCC(=[OH+])C(O)c1cccs1: O; 199.7
- O=C(CO)C([OH2+])c1cccs1: O; 195.6